# Reaction thermochemistry, computed (isolated molecules, 298.15 K, ±0.6 kcal/mol)

{"reaction": "NCN1CCOC(Br)C1 → NCN1C=COCC1 + hydrogen bromide, Br", "type": "loss of hydrogen bromide", "delta_h_kcal_per_mol": 13.8}
{"reaction": "NCN1CCOC(Br)C1 + ammonia, N → NCN1CCOC(N)C1 + hydrogen bromide, Br", "type": "exchange of bromine for amino", "delta_h_kcal_per_mol": -0.8}
{"reaction": "NCN1CCOC(C(F)(F)F)C1 + chlorine, ClCl → NCN1CC(C(F)(F)F)OCC1Cl + hydrogen chloride, Cl", "type": "chlorination of a saturated carbon", "delta_h_kcal_per_mol": -33.9}
{"reaction": "NCN1CCOC(C(F)(F)F)C1 + methane, C → CC1CN(CN)CCO1 + fluoroform, FC(F)F", "type": "exchange of groups with methane", "delta_h_kcal_per_mol": 4.4}
{"reaction": "NCN1CCOC(C(N)=O)C1 + chlorine, ClCl → NCN1CCOC(Cl)(C(N)=O)C1 + hydrogen chloride, Cl", "type": "chlorination of a saturated carbon", "delta_h_kcal_per_mol": -28.2}
{"reaction": "NCN1CCOC(C(N)=O)C1 + chlorine, ClCl → NCN1CCOC(C(N)=O)C1Cl + hydrogen chloride, Cl", "type": "chlorination of a saturated carbon", "delta_h_kcal_per_mol": -26.9}
{"reaction": "NCN1CCOC(C2CC2)C1 + hydrogen, [H][H] → CCCC1CN(CN)CCO1", "type": "opening of the three-membered ring with hydrogen", "delta_h_kcal_per_mol": -36.3}
{"reaction": "NCN1CCOC(C2CC2)C1 + chlorine, ClCl → NCN1CCOC(C2CC2Cl)C1 + hydrogen chloride, Cl", "type": "chlorination of a saturated carbon", "delta_h_kcal_per_mol": -28.3}
{"reaction": "NCN1CCOC(CO)C1 → C=C1CN(CN)CCO1 + water, O", "type": "loss of water", "delta_h_kcal_per_mol": 9.3}
{"reaction": "NCN1CCOC(CO)C1 + methane, C → CC1CN(CN)CCO1 + methanol, CO", "type": "exchange of groups with methane", "delta_h_kcal_per_mol": 6.1}
{"reaction": "NCN1CCOC(N)C1 + chlorine, ClCl → NCN1CC(N)OCC1Cl + hydrogen chloride, Cl", "type": "chlorination of a saturated carbon", "delta_h_kcal_per_mol": -30.5}
{"reaction": "NCN1CCOC(N)C1 + chlorine, ClCl → NC1CN(C(N)Cl)CCO1 + hydrogen chloride, Cl", "type": "chlorination of a saturated carbon", "delta_h_kcal_per_mol": -36.9}
{"reaction": "NCN1CCOC(O)C1 → NCN1C=COCC1 + water, O", "type": "loss of water", "delta_h_kcal_per_mol": 12.6}
{"reaction": "NCN1CCOC(O)C1 + chlorine, ClCl → NCN1CC(O)OCC1Cl + hydrogen chloride, Cl", "type": "chlorination of a saturated carbon", "delta_h_kcal_per_mol": -33.4}
{"reaction": "NCN1CCOC(S)C1 + chlorine, ClCl → NCN1CCOC(S)C1Cl + hydrogen chloride, Cl", "type": "chlorination of a saturated carbon", "delta_h_kcal_per_mol": -33.6}
{"reaction": "NCN1CCOC(S)C1 + chlorine, ClCl → NCN1CC(S)OC(Cl)C1 + hydrogen chloride, Cl", "type": "chlorination of a saturated carbon", "delta_h_kcal_per_mol": -29.4}